A relaxed molecule: calculated positions (Å); atoms in the order of the SMILES, hydrogens last

COC(=O)/C=C\C=N\B(O)O:

Positions:
C1 -1.63 3.67 0.66
O2 -0.94 3.01 -0.41
C3 -0.61 1.74 -0.14
O4 -0.87 1.19 0.90
C5 0.11 1.16 -1.30
C6 0.62 -0.08 -1.36
C7 0.59 -1.10 -0.31
N8 1.11 -2.24 -0.55
B9 1.17 -3.32 0.42
O10 0.46 -4.47 0.23
O11 2.00 -3.21 1.49
H12 -2.56 3.16 0.88
H13 -1.83 4.68 0.29
H14 -1.01 3.70 1.55
H15 0.20 1.82 -2.15
H16 1.11 -0.40 -2.27
H17 0.13 -0.83 0.64
H18 -0.06 -4.45 -0.57
H19 2.01 -4.02 2.01

Double bonds: C3=O4, C5=C6, C7=N8

Angles: C1–O2–C3 114°, O2–C3–O4 124°, O2–C3–C5 109°, O4–C3–C5 127°, C3–C5–C6 125°, C5–C6–C7 127°, C6–C7–N8 119°, C7–N8–B9 124°, N8–B9–O10 121°, N8–B9–O11 119°, O10–B9–O11 120°